Computed conformers of CCO[C@H]1C[C@@H](Cl)[C@@H]([N+](=O)[O-])C1 (isolated molecules, atoms numbered as in the SMILES, hydrogens last, from a machine-learned potential, ±0.4 kJ/mol)

conformer	shape	relative energy (kJ/mol)
1	C1-C2-O3-C4 -179°; C2-O3-C4-C5 174°; C6-C8-N9-O10 -59°	0.00
2	C1-C2-O3-C4 175°; C2-O3-C4-C5 69°; C6-C8-N9-O10 -111°	0.86
3	C1-C2-O3-C4 -179°; C2-O3-C4-C5 77°; C6-C8-N9-O10 122°	1.08
4	C1-C2-O3-C4 83°; C2-O3-C4-C5 79°; C6-C8-N9-O10 -58°	6.81